**Calculated isomers of C5H8O2Si (gas phase, 298.15 K, ±0.8 kJ/mol)**

isomer: relative enthalpy (kJ/mol)
C=C/C=C(/[SiH3])C(=O)O: 3.4
C=C/C=C(\[SiH3])C(=O)O: 0.0